## Conformers (calculated, isolated molecules, atoms numbered as in the SMILES, hydrogens last, from a machine-learned potential, ±0.4 kJ/mol)

### C#C[C@H]1C[C@]2(F)CSC[C@@]2(C(N)=O)[C@](C#N)(CN)[C@H]1OC

{"conformer": "1", "shape": "C9-C10-C11-N12 -5°; C10-C11-N12-H30 -173°; C10-C14-C17-N18 61°; C14-C17-N18-H34 -170°; C14-C19-O20-C21 -168°; C2 on C3 axial; F6 on C5 axial; C7 on C5 equatorial; C9 on C10 equatorial; C11 on C10 axial; C15 on C14 axial; C17 on C14 equatorial; O20 on C19 equatorial", "delta_e_kj_per_mol": 0.0}
{"conformer": "2", "shape": "C9-C10-C11-N12 3°; C10-C11-N12-H30 -29°; C10-C14-C17-N18 62°; C14-C17-N18-H34 -69°; C14-C19-O20-C21 -167°; C2 on C3 axial; F6 on C5 axial; C7 on C5 equatorial; C9 on C10 equatorial; C11 on C10 axial; C15 on C14 axial; C17 on C14 equatorial; O20 on C19 equatorial", "delta_e_kj_per_mol": 6.8}
{"conformer": "3", "shape": "C9-C10-C11-N12 53°; C10-C11-N12-H30 -179°; C10-C14-C17-N18 59°; C14-C17-N18-H34 176°; C14-C19-O20-C21 -102°; hydrogen bond N12-H···N18 1.99 Å", "delta_e_kj_per_mol": 9.8}
{"conformer": "4", "shape": "C9-C10-C11-N12 -2°; C10-C11-N12-H30 -22°; C10-C14-C17-N18 60°; C14-C17-N18-H34 74°; C14-C19-O20-C21 58°; C2 on C3 axial; F6 on C5 axial; C7 on C5 equatorial; C9 on C10 equatorial; C11 on C10 axial; C15 on C14 axial; C17 on C14 equatorial; O20 on C19 equatorial", "delta_e_kj_per_mol": 21.9}

### C#C[C@H]1C[C@@]2(F)CSC[C@]2(C(N)=O)[C@](C#N)(CN)[C@@H]1OC

{"conformer": "1", "shape": "C9-C10-C11-N12 -48°; C10-C11-N12-H30 -16°; C10-C14-C17-N18 75°; C14-C17-N18-H34 -164°; C14-C19-O20-C21 123°; C2 on C3 equatorial; F6 on C5 axial; C7 on C5 equatorial; C9 on C10 equatorial; C11 on C10 axial; C15 on C14 equatorial; C17 on C14 axial; O20 on C19 equatorial", "delta_e_kj_per_mol": 0.0}
{"conformer": "2", "shape": "C9-C10-C11-N12 -51°; C10-C11-N12-H30 -174°; C10-C14-C17-N18 163°; C14-C17-N18-H34 53°; C14-C19-O20-C21 123°; C2 on C3 equatorial; F6 on C5 axial; C7 on C5 equatorial; C9 on C10 equatorial; C11 on C10 axial; C15 on C14 equatorial; C17 on C14 axial; O20 on C19 equatorial; hydrogen bond N18-H···O20 2.19 Å", "delta_e_kj_per_mol": 1.5}
{"conformer": "3", "shape": "C9-C10-C11-N12 1°; C10-C11-N12-H30 23°; C10-C14-C17-N18 -81°; C14-C17-N18-H34 55°; C14-C19-O20-C21 115°; C2 on C3 equatorial; F6 on C5 axial; C7 on C5 equatorial; C9 on C10 equatorial; C11 on C10 axial; C15 on C14 equatorial; C17 on C14 axial; O20 on C19 equatorial", "delta_e_kj_per_mol": 13.2}
{"conformer": "4", "shape": "C9-C10-C11-N12 -45°; C10-C11-N12-H30 -22°; C10-C14-C17-N18 -79°; C14-C17-N18-H34 86°; C14-C19-O20-C21 124°; C2 on C3 equatorial; F6 on C5 axial; C7 on C5 equatorial; C9 on C10 equatorial; C11 on C10 axial; C15 on C14 equatorial; C17 on C14 axial; O20 on C19 equatorial", "delta_e_kj_per_mol": 19.0}
{"conformer": "5", "shape": "C9-C10-C11-N12 10°; C10-C11-N12-H30 176°; C10-C14-C17-N18 146°; C14-C17-N18-H34 153°; C14-C19-O20-C21 88°; C2 on C3 equatorial; F6 on C5 axial; C7 on C5 equatorial; C9 on C10 equatorial; C11 on C10 axial; C15 on C14 equatorial; C17 on C14 axial; O20 on C19 equatorial", "delta_e_kj_per_mol": 20.7}

### CC(=O)OCCCCCl

{"conformer": "1", "shape": "C1-C2-O4-C5 -177°; C2-O4-C5-C6 81°; O4-C5-C6-C7 70°; C5-C6-C7-C8 -62°; C6-C7-C8-Cl9 -60°", "delta_e_kj_per_mol": 0.0}
{"conformer": "2", "shape": "C1-C2-O4-C5 -180°; C2-O4-C5-C6 -178°; O4-C5-C6-C7 63°; C5-C6-C7-C8 -180°; C6-C7-C8-Cl9 -65°", "delta_e_kj_per_mol": 0.3}
{"conformer": "3", "shape": "C1-C2-O4-C5 179°; C2-O4-C5-C6 -81°; O4-C5-C6-C7 -51°; C5-C6-C7-C8 -53°; C6-C7-C8-Cl9 -58°", "delta_e_kj_per_mol": 0.7}
{"conformer": "4", "shape": "C1-C2-O4-C5 180°; C2-O4-C5-C6 -83°; O4-C5-C6-C7 -59°; C5-C6-C7-C8 -179°; C6-C7-C8-Cl9 65°", "delta_e_kj_per_mol": 1.0}
{"conformer": "5", "shape": "C1-C2-O4-C5 180°; C2-O4-C5-C6 -178°; O4-C5-C6-C7 63°; C5-C6-C7-C8 176°; C6-C7-C8-Cl9 64°", "delta_e_kj_per_mol": 1.7}